**Vibrations (calculated, isolated molecules, harmonic)**

C[Si](C)(C)BCCc1ccccc1, C11H19BSi:

Harmonic vibrations (cm^-1): 16, 37, 53, 62, 87, 126, 156, 161, 172, 178, 194, 201, 216, 249, 307, 342, 355, 410, 496, 539, 575, 628, 646, 679, 695, 700, 708, 710, 730, 763, 772, 784, 845, 858, 858, 866, 869, 882, 930, 967, 988, 1005, 1015, 1021, 1050, 1080, 1111, 1136, 1171, 1184, 1199, 1232, 1280, 1280, 1289, 1321, 1339, 1349, 1366, 1458, 1460, 1462, 1467, 1470, 1472, 1479, 1486, 1497, 1531, 1630, 1652, 2546, 3008, 3020, 3021, 3023, 3039, 3064, 3092, 3102, 3103, 3104, 3105, 3111, 3112, 3166, 3172, 3186, 3194, 3207
Zero-point energy: 169.7 kcal/mol
Entropy at 298.15 K (vibrations below 60 cm^-1 counted as 60): 534.7 J/(mol K)
Rotational constants (GHz): 0.983, 0.494, 0.425

CP(C)[C@H]1[C@H]2CCC[C@H]2CC[C@@H]1NC1CCCCC1, C17H32NP:

Harmonic vibrations (cm^-1): 26, 39, 56, 82, 86, 104, 128, 143, 163, 189, 201, 227, 227, 240, 260, 266, 278, 295, 311, 331, 348, 392, 412, 428, 446, 483, 503, 548, 604, 620, 676, 686, 694, 716, 750, 777, 788, 795, 810, 813, 829, 842, 858, 875, 883, 889, 904, 910, 917, 929, 940, 947, 964, 994, 1004, 1027, 1043, 1046, 1055, 1060, 1070, 1074, 1083, 1103, 1114, 1132, 1133, 1141, 1160, 1183, 1185, 1215, 1227, 1232, 1243, 1266, 1270, 1278, 1295, 1297, 1304, 1306, 1307, 1323, 1325, 1330, 1337, 1350, 1357, 1359, 1360, 1372, 1377, 1387, 1390, 1393, 1395, 1403, 1408, 1413, 1464, 1473, 1476, 1478, 1486, 1487, 1491, 1492, 1492, 1494, 1496, 1502, 1506, 1514, 1523, 2955, 2957, 3001, 3009, 3016, 3017, 3018, 3019, 3026, 3027, 3033, 3034, 3038, 3042, 3046, 3057, 3058, 3067, 3068, 3070, 3072, 3074, 3082, 3084, 3092, 3097, 3101, 3103, 3115, 3130, 3155, 3481
Zero-point energy: 294.9 kcal/mol
Entropy at 298.15 K (vibrations below 60 cm^-1 counted as 60): 594.9 J/(mol K)
Rotational constants (GHz): 0.530, 0.234, 0.194

CP(C)[C@H]1[C@H]2CCC[C@@H]2CC[C@H]1NC1CCCCC1, C17H32NP:

Harmonic vibrations (cm^-1): 31, 41, 58, 62, 85, 115, 132, 142, 178, 188, 204, 215, 232, 247, 249, 261, 262, 283, 299, 340, 352, 357, 416, 439, 456, 480, 499, 526, 550, 583, 617, 653, 693, 705, 723, 762, 782, 796, 816, 823, 836, 860, 864, 875, 901, 907, 916, 918, 923, 929, 942, 971, 976, 978, 1002, 1028, 1037, 1050, 1059, 1069, 1075, 1094, 1101, 1115, 1127, 1134, 1142, 1157, 1180, 1188, 1196, 1219, 1230, 1236, 1251, 1267, 1278, 1287, 1293, 1298, 1304, 1314, 1319, 1323, 1329, 1333, 1334, 1339, 1346, 1352, 1368, 1372, 1380, 1384, 1387, 1390, 1399, 1406, 1409, 1416, 1455, 1466, 1476, 1480, 1484, 1487, 1490, 1492, 1493, 1496, 1498, 1500, 1505, 1510, 1520, 2910, 2959, 2995, 2999, 3004, 3005, 3013, 3017, 3017, 3018, 3020, 3021, 3022, 3031, 3038, 3040, 3060, 3063, 3069, 3072, 3073, 3074, 3078, 3080, 3086, 3094, 3104, 3109, 3112, 3138, 3158, 3492
Zero-point energy: 294.6 kcal/mol
Entropy at 298.15 K (vibrations below 60 cm^-1 counted as 60): 598.7 J/(mol K)
Rotational constants (GHz): 0.565, 0.200, 0.186